Calculated reaction thermochemistry (gas phase, 298.15 K, from a machine-learned potential, ±2 kJ/mol)

| reaction | heat of reaction (kJ/mol) | ΔG (kJ/mol) |
| --- | --- | --- |
| C=CC1NC1CCO + O (water) -> OCCC1NC1CCO | -38 | 9 |
| C=CC1NC1CCO + Cl (hydrogen chloride) -> OCCC1NC1CCCl | -61 | -16 |